## Electron affinities of radicals, computed (gas phase, 298.15 K, ±0.5 kcal/mol)

| radical | anion | electron affinity (kcal/mol) |
| --- | --- | --- |
| [NH]Cc1c[nH]c(N)n1 | [NH-]Cc1c[nH]c(N)n1 | 16.0 |
| [NH]Cc1c[nH]c(C2CC2)n1 | [NH-]Cc1c[nH]c(C2CC2)n1 | 16.4 |
| [NH]Cc1c[nH]c(CO)n1 | [NH-]Cc1c[nH]c(CO)n1 | 22.1 |
| [NH]c1nc(CN)c[nH]1 | [NH-]c1nc(CN)c[nH]1 | 37.7 |
| NCC1=C[N]C(N)=N1 | NCc1c[n-]c(N)n1 | 46.7 |
| NCC1=C[N]C(C2CC2)=N1 | NCc1c[n-]c(C2CC2)n1 | 56.5 |
| NCc1c[nH]c(C[O])n1 | NCc1c[nH]c(C[O-])n1 | 60.3 |
| NCC1=C[N]C(CO)=N1 | NCc1c[n-]c(CO)n1 | 63.8 |